Electron affinities of radicals, calculated (isolated molecules, 298.15 K, ±0.03 eV)

| radical | anion | electron affinity (eV) |
| --- | --- | --- |
| NS(=O)(=O)c1ccc2ccsc2c1CC1=CC=C[N]1 | NS(=O)(=O)c1ccc2ccsc2c1Cc1ccc[n-]1 | 3.145 |
| [NH]S(=O)(=O)c1ccc2ccsc2c1Cc1ccc[nH]1 | [NH-]S(=O)(=O)c1ccc2ccsc2c1Cc1ccc[nH]1 | 3.880 |